**Enthalpies of isomers (computed, gas phase, 298.15 K)**

C8H18N2 (±1.9 kJ/mol)

isomer                 relative enthalpy (kJ/mol)
CC(C)(C)[C@@H]1CCNCN1  0.0
CC(C)N1CCN(C)CC1       46.6
CCN1CC[C@@H](N(C)C)C1  70.6
CN(C)C[C@@H](N)CC1CC1  122.6

C9H8N2 (±2 kJ/mol)

isomer                 relative enthalpy (kJ/mol)
Nc1ccc2ccccc2n1        0.0
Nc1ccc2cccnc2c1        27.7
c1ccc(-c2ncc[nH]2)cc1  44.4
c1ccc(-c2c[nH]cn2)cc1  47.3
N#Cc1cccc(C2CC2)n1     166.2
N#Cc1cnccc1C1CC1       177.0
N#Cc1cncc(C2CC2)c1     177.6
N#Cc1ccncc1C1CC1       181.4

C8H12F2O2 (±0.9 kJ/mol)

isomer                  relative enthalpy (kJ/mol)
CC(C)COC(=O)/C=C/C(F)F  0.0
CC(C)COC(=O)/C=C\C(F)F  5.4

C9H8N2 (±0.9 kJ/mol)

isomer               relative enthalpy (kJ/mol)
N#Cc1ccc(/C=C/N)cc1  0.0
N#Cc1ccc(/C=C\N)cc1  0.4